Vibrations of c1cc(SC[C@@H]2CCC[C@@H]3CCCC[C@@H]32)c2c(n1)CCC2, C19H27NS, computed (gas phase, harmonic)

Frequencies (harmonic, cm-1): 17, 24, 43, 91, 113, 125, 140, 152, 172, 174, 206, 223, 258, 278, 301, 323, 331, 368, 372, 403, 424, 463, 465, 487, 501, 535, 537, 566, 606, 613, 621, 661, 738, 752, 781, 808, 810, 816, 828, 849, 862, 863, 875, 892, 897, 922, 925, 934, 953, 958, 976, 997, 1007, 1026, 1041, 1055, 1058, 1064, 1088, 1097, 1102, 1112, 1124, 1138, 1155, 1159, 1174, 1176, 1203, 1214, 1219, 1232, 1239, 1258, 1263, 1269, 1273, 1286, 1292, 1297, 1322, 1326, 1336, 1339, 1348, 1351, 1352, 1363, 1368, 1378, 1384, 1388, 1391, 1403, 1411, 1418, 1426, 1472, 1484, 1485, 1488, 1489, 1494, 1496, 1499, 1499, 1507, 1510, 1513, 1604, 1612, 2969, 2996, 3008, 3015, 3017, 3018, 3022, 3025, 3027, 3032, 3034, 3039, 3045, 3058, 3063, 3068, 3071, 3074, 3076, 3079, 3084, 3085, 3097, 3110, 3120, 3170, 3210
Zero-point energy: 268.4 kcal/mol
Entropy at 298.15 K (vibrations below 60 cm^-1 counted as 60): 576.1 J/(mol K)
Rotational constants (GHz): 0.660, 0.131, 0.125